**Calculated bonds broken and formed (gas phase, 298.15 K, bond dissociation enthalpies in kcal/mol, from a machine-learned potential, ±0.5 kcal/mol)**

CCCC=NCC(F)(F)F + hydrogen chloride (Cl) -> FC(F)(F)CN=CCCCl + methane (C)
Broken: C-C in CCCC=NCC(F)(F)F 89.8, Cl-H in hydrogen chloride (Cl) 103.0
Formed: C-Cl in FC(F)(F)CN=CCCCl 84.8, C-H in methane (C) 104.7
ΔH = 192.8 - 189.5 = 3.3 kcal/mol